## Conformers, calculated (gas phase, atoms numbered as in the SMILES, hydrogens last, ±0.1 kcal/mol)

### O=C(O)[C@H](N[N+](=O)[O-])C(F)(F)F

{"conformer": "1", "shape": "O1-C2-O3-H13 1°; O1-C2-C4-N5 21°; C2-C4-N5-N6 65°; C4-N5-N6-O7 -159°; C2-C4-C9-F10 -53°", "relative_energy_kcal_per_mol": 0.00}
{"conformer": "2", "shape": "O1-C2-O3-H13 1°; O1-C2-C4-N5 1°; C2-C4-N5-N6 127°; C4-N5-N6-O7 -160°; C2-C4-C9-F10 49°", "relative_energy_kcal_per_mol": 0.05}
{"conformer": "3", "shape": "O1-C2-O3-H13 1°; O1-C2-C4-N5 -159°; C2-C4-N5-N6 60°; C4-N5-N6-O7 -159°; C2-C4-C9-F10 -171°", "relative_energy_kcal_per_mol": 1.22}
{"conformer": "4", "shape": "O1-C2-O3-H13 2°; O1-C2-C4-N5 27°; C2-C4-N5-N6 161°; C4-N5-N6-O7 156°; C2-C4-C9-F10 177°", "relative_energy_kcal_per_mol": 1.49}
{"conformer": "5", "shape": "O1-C2-O3-H13 0°; O1-C2-C4-N5 30°; C2-C4-N5-N6 76°; C4-N5-N6-O7 -20°; C2-C4-C9-F10 -62°", "relative_energy_kcal_per_mol": 2.91}

### O=C(O)[C@H](N[N+](=O)[O-])OC(F)(F)F

{"conformer": "1", "shape": "O1-C2-O3-H14 1°; O1-C2-C4-N5 -1°; C2-C4-N5-N6 127°; C4-N5-N6-O7 -161°; C2-C4-O9-C10 -156°", "relative_energy_kcal_per_mol": 0.00}
{"conformer": "2", "shape": "O1-C2-O3-H14 -1°; O1-C2-C4-N5 -116°; C2-C4-N5-N6 171°; C4-N5-N6-O7 -29°; C2-C4-O9-C10 -85°", "relative_energy_kcal_per_mol": 0.51}
{"conformer": "3", "shape": "O1-C2-O3-H14 -3°; O1-C2-C4-N5 142°; C2-C4-N5-N6 -62°; C4-N5-N6-O7 -155°; C2-C4-O9-C10 -141°", "relative_energy_kcal_per_mol": 1.06}
{"conformer": "4", "shape": "O1-C2-O3-H14 3°; O1-C2-C4-N5 23°; C2-C4-N5-N6 174°; C4-N5-N6-O7 -27°; C2-C4-O9-C10 49°", "relative_energy_kcal_per_mol": 1.27}
{"conformer": "5", "shape": "O1-C2-O3-H14 1°; O1-C2-C4-N5 12°; C2-C4-N5-N6 68°; C4-N5-N6-O7 -158°; C2-C4-O9-C10 -140°", "relative_energy_kcal_per_mol": 1.33}

### O=C(O)[C@H](N[N+](=O)[O-])c1ccccc1

{"conformer": "1", "shape": "O1-C2-O3-H15 0°; O1-C2-C4-N5 25°; C2-C4-N5-N6 55°; C4-N5-N6-O7 25°; C2-C4-C9-C10 -133°", "relative_energy_kcal_per_mol": 0.00}
{"conformer": "2", "shape": "O1-C2-O3-H15 2°; O1-C2-C4-N5 27°; C2-C4-N5-N6 -175°; C4-N5-N6-O7 153°; C2-C4-C9-C10 -122°", "relative_energy_kcal_per_mol": 0.59}
{"conformer": "3", "shape": "O1-C2-O3-H15 0°; O1-C2-C4-N5 32°; C2-C4-N5-N6 75°; C4-N5-N6-O7 160°; C2-C4-C9-C10 57°", "relative_energy_kcal_per_mol": 1.54}
{"conformer": "4", "shape": "O1-C2-O3-H15 2°; O1-C2-C4-N5 -152°; C2-C4-N5-N6 72°; C4-N5-N6-O7 160°; C2-C4-C9-C10 70°", "relative_energy_kcal_per_mol": 2.18}

### O=C(O)[C@H](N[N+](=O)[O-])c1ccco1

{"conformer": "1", "shape": "O1-C2-O3-H14 0°; O1-C2-C4-N5 28°; C2-C4-N5-N6 56°; C4-N5-N6-O7 -159°; C2-C4-C9-C10 35°", "relative_energy_kcal_per_mol": 0.00}
{"conformer": "2", "shape": "O1-C2-O3-H14 2°; O1-C2-C4-N5 17°; C2-C4-N5-N6 180°; C4-N5-N6-O7 -29°; C2-C4-C9-C10 -134°", "relative_energy_kcal_per_mol": 0.47}
{"conformer": "3", "shape": "O1-C2-O3-H14 2°; O1-C2-C4-N5 25°; C2-C4-N5-N6 -171°; C4-N5-N6-O7 155°; C2-C4-C9-C10 67°", "relative_energy_kcal_per_mol": 1.25}
{"conformer": "4", "shape": "O1-C2-O3-H14 0°; O1-C2-C4-N5 -152°; C2-C4-N5-N6 173°; C4-N5-N6-O7 -30°; C2-C4-C9-C10 -126°", "relative_energy_kcal_per_mol": 2.00}
{"conformer": "5", "shape": "O1-C2-O3-H14 3°; O1-C2-C4-N5 -159°; C2-C4-N5-N6 76°; C4-N5-N6-O7 -23°; C2-C4-C9-C10 -9°", "relative_energy_kcal_per_mol": 2.50}